Vibrations of CC(=O)C1=C[C@@H]1Oc1ccccc1, C11H10O2 (calculated, isolated molecules, harmonic)

Harmonic vibrations (cm^-1): 22, 49, 61, 103, 115, 155, 184, 234, 314, 373, 419, 421, 511, 519, 565, 606, 613, 628, 701, 705, 767, 774, 837, 844, 911, 930, 967, 983, 998, 1014, 1038, 1044, 1054, 1062, 1090, 1105, 1169, 1196, 1214, 1256, 1274, 1325, 1361, 1377, 1399, 1472, 1480, 1491, 1532, 1638, 1650, 1746, 1765, 3048, 3117, 3120, 3168, 3183, 3190, 3203, 3210, 3215, 3277
Zero-point energy: 471.3 kJ/mol
Entropy at 298.15 K (vibrations below 60 cm^-1 counted as 60): 457.9 J/(mol K)
Rotational constants (GHz): 1.635, 0.477, 0.396